Geometry, calculated (isolated molecules, Å, at the energy minimum):

C[Si](C)(C)[C@@H](c1cn[nH]n1)[C@H](B(O)O)c1cncnn1, C10H17BN6O2Si:

Rotational constants (GHz): 0.461, 0.263, 0.199

37
C[Si](C)(C)[C@@H](c1cn[nH]n1)[C@H](B(O)O)c1cncnn1
C -2.61 0.44 0.53
Si -1.12 -0.55 1.09
C -1.26 -2.29 0.42
C -1.06 -0.55 2.96
C 0.50 0.25 0.47
C 1.66 -0.27 1.26
C 2.18 -1.56 1.40
N 3.24 -1.53 2.20
N 3.33 -0.25 2.52
N 2.42 0.56 1.99
C 0.77 0.08 -1.05
B 2.13 0.74 -1.59
O 2.49 0.58 -2.89
O 2.96 1.52 -0.85
C -0.36 0.61 -1.88
C -0.75 1.96 -1.83
N -1.75 2.42 -2.55
C -2.34 1.49 -3.32
N -1.99 0.22 -3.44
N -0.97 -0.23 -2.70
H -2.49 1.51 0.74
H -2.81 0.33 -0.54
H -3.49 0.09 1.07
H -2.20 -2.74 0.75
H -1.27 -2.28 -0.67
H -0.45 -2.93 0.76
H -0.91 0.46 3.34
H -0.25 -1.17 3.33
H -2.00 -0.92 3.37
H 0.43 1.32 0.71
H 1.86 -2.49 0.96
H 4.05 0.09 3.13
H 0.82 -0.99 -1.28
H 1.87 0.04 -3.39
H 2.75 1.55 0.09
H -0.22 2.67 -1.19
H -3.18 1.81 -3.93

C(#CC1CC1)CCc1ccccc1, C13H14:

Rotational constants (GHz): 1.126, 0.541, 0.413

27
C(#CC1CC1)CCc1ccccc1
C -0.19 1.83 -0.75
C 0.88 2.02 -0.22
C 2.15 2.20 0.43
C 2.82 0.99 1.03
C 2.23 2.02 1.93
C -1.46 1.51 -1.39
C -1.46 0.10 -2.00
C -1.25 -0.97 -0.96
C 0.03 -1.47 -0.71
C 0.23 -2.43 0.28
C -0.84 -2.88 1.04
C -2.12 -2.38 0.80
C -2.31 -1.43 -0.19
H 2.80 2.95 0.00
H 2.30 0.05 0.93
H 3.90 0.93 0.95
H 2.90 2.68 2.47
H 1.31 1.78 2.44
H -2.27 1.59 -0.66
H -1.67 2.24 -2.17
H -2.42 -0.06 -2.50
H -0.68 0.05 -2.76
H 0.86 -1.12 -1.30
H 1.22 -2.81 0.46
H -0.69 -3.62 1.82
H -2.96 -2.73 1.39
H -3.31 -1.05 -0.38